Conformers, computed (gas phase, atoms numbered as in the SMILES, hydrogens last, ±0.004 eV):

O=C(CCN(c1cnc(O)nc1)[C@H]1CCSC1)c1ccccn1

conformer: shape, relative energy (eV)
1: O1-C2-C3-C4 50°; C2-C3-C4-N5 84°; C3-C4-N5-C6 -52°; C4-N5-C6-C7 -65°; N8-C9-O10-H29 180°, 0.000
2: O1-C2-C3-C4 52°; C2-C3-C4-N5 84°; C3-C4-N5-C6 -55°; C4-N5-C6-C7 -64°; N8-C9-O10-H29 -1°, 0.000
3: O1-C2-C3-C4 -71°; C2-C3-C4-N5 -54°; C3-C4-N5-C6 -69°; C4-N5-C6-C7 -17°; N8-C9-O10-H29 -1°, 0.023
4: O1-C2-C3-C4 -59°; C2-C3-C4-N5 -62°; C3-C4-N5-C6 -62°; C4-N5-C6-C7 -53°; N8-C9-O10-H29 0°, 0.033
5: O1-C2-C3-C4 23°; C2-C3-C4-N5 73°; C3-C4-N5-C6 71°; C4-N5-C6-C7 -165°; N8-C9-O10-H29 179°, 0.068

CC#C[C@H]1COC(=O)[C@H]1SC

1: C7-C9-S10-C11 -63°, 0.000
2: C7-C9-S10-C11 -74°, 0.092
3: C7-C9-S10-C11 -159°, 0.099
4: C7-C9-S10-C11 55°, 0.108
5: C7-C9-S10-C11 40°, 0.109

CC#C[C@H]1COC(=O)[C@@H]1SC

1: C7-C9-S10-C11 63°, 0.000
2: C7-C9-S10-C11 71°, 0.038
3: C7-C9-S10-C11 -48°, 0.047
4: C7-C9-S10-C11 174°, 0.079
5: C7-C9-S10-C11 172°, 0.097

CC(C)(C)[C@H]1NC[C@H]2[C@H](CC[C@H]2N)[C@H]1NO

1: C1-C2-C5-N6 -45°; C11-C12-N13-H37 -173°; C9-C14-N15-O16 -49°; C14-N15-O16-H41 -125°; C2 on C5 equatorial; C12 on C8 equatorial; C10 on C9 axial; N15 on C14 axial, 0.000
2: C1-C2-C5-N6 -167°; C11-C12-N13-H37 62°; C9-C14-N15-O16 -50°; C14-N15-O16-H41 -125°; C2 on C5 equatorial; C12 on C8 equatorial; C10 on C9 axial; N15 on C14 axial, 0.010
3: C1-C2-C5-N6 -171°; C11-C12-N13-H37 -175°; C9-C14-N15-O16 -147°; C14-N15-O16-H41 123°; C2 on C5 equatorial; C12 on C8 equatorial; C10 on C9 axial; N15 on C14 axial, 0.063
4: C1-C2-C5-N6 -172°; C11-C12-N13-H37 62°; C9-C14-N15-O16 -147°; C14-N15-O16-H41 123°; C2 on C5 equatorial; C12 on C8 equatorial; C10 on C9 axial; N15 on C14 axial, 0.073
5: C1-C2-C5-N6 -168°; C11-C12-N13-H37 -71°; C9-C14-N15-O16 67°; C14-N15-O16-H41 34°; C2 on C5 equatorial; C12 on C8 equatorial; C10 on C9 axial; N15 on C14 axial; hydrogen bond O16-H···N6 1.95 Å, 0.118

CC(C)(C)[C@H]1NC[C@H]2[C@H](CC[C@H]2N)[C@@H]1NO

1: C1-C2-C5-N6 160°; C11-C12-N13-H37 -174°; C9-C14-N15-O16 50°; C14-N15-O16-H41 125°; C2 on C5 equatorial; C12 on C8 equatorial; C10 on C9 axial; N15 on C14 equatorial, 0.000
2: C1-C2-C5-N6 160°; C11-C12-N13-H37 62°; C9-C14-N15-O16 50°; C14-N15-O16-H41 125°; C2 on C5 equatorial; C12 on C8 equatorial; C10 on C9 axial; N15 on C14 equatorial, 0.009
3: C1-C2-C5-N6 46°; C11-C12-N13-H37 -172°; C9-C14-N15-O16 -81°; C14-N15-O16-H41 120°; C2 on C5 equatorial; C12 on C8 equatorial; C10 on C9 axial; N15 on C14 equatorial, 0.082
4: C1-C2-C5-N6 46°; C11-C12-N13-H37 61°; C9-C14-N15-O16 -64°; C14-N15-O16-H41 -120°; C2 on C5 equatorial; C12 on C8 equatorial; C10 on C9 axial; N15 on C14 equatorial, 0.103
5: C1-C2-C5-N6 -74°; C11-C12-N13-H37 -56°; C9-C14-N15-O16 -81°; C14-N15-O16-H41 119°; C2 on C5 equatorial; C12 on C8 equatorial; C10 on C9 axial; N15 on C14 equatorial, 0.142

CC(C)(C)[C@H]1NC[C@H]2[C@@H](CC[C@H]2N)[C@@H]1NO

1: C1-C2-C5-N6 -75°; C11-C12-N13-H37 -177°; C9-C14-N15-O16 -54°; C14-N15-O16-H41 -120°; C2 on C5 equatorial; C12 on C8 equatorial; C10 on C9 equatorial; N15 on C14 equatorial, 0.000
2: C1-C2-C5-N6 43°; C11-C12-N13-H37 59°; C9-C14-N15-O16 -55°; C14-N15-O16-H41 -119°; C2 on C5 equatorial; C12 on C8 equatorial; C10 on C9 equatorial; N15 on C14 equatorial, 0.059
3: C1-C2-C5-N6 -77°; C11-C12-N13-H37 52°; C9-C14-N15-O16 -71°; C14-N15-O16-H41 124°; C2 on C5 equatorial; C12 on C8 equatorial; C10 on C9 equatorial; N15 on C14 equatorial, 0.095
4: C1-C2-C5-N6 -80°; C11-C12-N13-H37 59°; C9-C14-N15-O16 63°; C14-N15-O16-H41 125°; C2 on C5 equatorial; C12 on C8 equatorial; C10 on C9 equatorial; N15 on C14 equatorial, 0.116
5: C1-C2-C5-N6 -73°; C11-C12-N13-H37 -175°; C9-C14-N15-O16 148°; C14-N15-O16-H41 -122°; C2 on C5 equatorial; C12 on C8 equatorial; C10 on C9 equatorial; N15 on C14 equatorial, 0.152